Calculated electron affinities of radicals (gas phase, 298.15 K, ±1.7 kJ/mol)

{"radical": "NC1C[N]1", "anion": "NC1C[N-]1", "electron_affinity_kj_per_mol": 96.8}
{"radical": "[NH]C1CN1", "anion": "[NH-]C1CN1", "electron_affinity_kj_per_mol": 106.2}
{"radical": "Clc1ccc(C2C[N]2)cc1", "anion": "Clc1ccc(C2C[N-]2)cc1", "electron_affinity_kj_per_mol": 142.8}
{"radical": "O=C(O)[C]1CN1", "anion": "O=C(O)[C-]1CN1", "electron_affinity_kj_per_mol": 143.3}
{"radical": "O=C[C]1CN1", "anion": "O=C[C-]1CN1", "electron_affinity_kj_per_mol": 149.7}
{"radical": "FC(F)(F)C1C[N]1", "anion": "FC(F)(F)C1C[N-]1", "electron_affinity_kj_per_mol": 154.2}
{"radical": "O=CC1C[N]1", "anion": "O=CC1C[N-]1", "electron_affinity_kj_per_mol": 163.2}
{"radical": "N#C[C]1CN1", "anion": "N#C[C-]1CN1", "electron_affinity_kj_per_mol": 164.8}
{"radical": "N#CC1C[N]1", "anion": "N#CC1C[N-]1", "electron_affinity_kj_per_mol": 175.1}
{"radical": "O=[N+]([O-])C1C[N]1", "anion": "O=[N+]([O-])C1C[N-]1", "electron_affinity_kj_per_mol": 212.5}
{"radical": "[S]C1CN1", "anion": "[S-]C1CN1", "electron_affinity_kj_per_mol": 215.6}
{"radical": "[O]C(=O)C1CN1", "anion": "O=C([O-])C1CN1", "electron_affinity_kj_per_mol": 361.7}